## Calculated reaction enthalpies from bond strengths (isolated molecules, 298.15 K, bond dissociation enthalpies in kcal/mol, ±0.5 kcal/mol)

CC(CS)CC=O + ammonia (N) -> CC(CN)CS + formaldehyde (C=O); broken C-C in CC(CS)CC=O 84.5, N-H in ammonia (N) 107.2; formed C-N in CC(CN)CS 86.7, C-H in formaldehyde (C=O) 88.1; ΔH 191.7 - 174.8 = 16.9 kcal/mol

CC(CCl)N(C)C + hydrogen ([H][H]) -> CN(C)CCCl + methane (C); broken C-C in CC(CCl)N(C)C 77.3, H-H in hydrogen ([H][H]) 104.1; formed C-H in CN(C)CCCl 88.3, C-H in methane (C) 104.7; ΔH 181.4 - 193.0 = -11.6 kcal/mol

NNC1CCNCO1 + chloromethane (CCl) -> methane (C) + NNC1(Cl)CCNCO1; broken H-C in NNC1CCNCO1 94.0, C-Cl in chloromethane (CCl) 83.6; formed H-C in methane (C) 104.7, C-Cl in NNC1(Cl)CCNCO1 85.2; ΔH 177.6 - 189.9 = -12.3 kcal/mol